Calculated geometry (isolated molecules, Å, at the energy minimum)

19
C5H11NO2
H 1.895 -0.625 -1.726
H -0.530 1.658 0.720
C -0.984 -0.215 -0.344
H -1.915 -0.245 -0.917
C -1.219 -0.872 1.004
C 0.947 -0.102 -1.626
O 1.871 0.827 0.427
H -1.706 -1.838 0.846
H -1.898 -0.247 1.584
H 1.368 0.266 1.043
N 0.050 -0.993 1.723
H 0.593 0.217 -2.613
C 1.031 1.081 -0.675
H -0.109 -1.225 2.693
O 0.009 -0.990 -1.026
H 1.415 1.972 -1.172
H -0.962 1.860 -0.982
H 0.582 -1.751 1.315
C -0.437 1.222 -0.272

Structure: NC[C@H]1C[C@@H](O)CO1